Tautomeric equilibria, calculated (isolated molecules, 298.15 K, ±0.02 eV)

tautomer A,tautomer B,ΔH (A to B) (eV),ΔG (A to B) (eV)
C[Si](C)(C)C1C=CCCC1=CO,C[Si](C)(C)C1C=CCCC1C=O,-0.243,-0.263